**Electron affinities of radicals, calculated (isolated molecules, 298.15 K, ±1.8 kJ/mol)**

radical: anion | electron affinity (kJ/mol)
CC(C)(C)CC[NH]: CC(C)(C)CC[NH-] | 79.0
CC(C)C[CH]C(N)=O: CC(C)C[CH-]C(N)=O | 144.3
CC(C)CCC([NH])=O: CC(C)CCC([NH-])=O | 279.2
CC(C)C[CH]C=O: CC(C)C[CH-]C=O | 172.2
CC(C)CCC[O]: CC(C)CCC[O-] | 180.0